## Bond lengths and angles of COc1ccc(CN(C)/C=C\C2CC2)cc1, calculated (isolated molecules, atoms numbered as in the SMILES, hydrogens last)

bond: length (Å)
C1-O2: 1.413
O2-C3: 1.361
C3:C4: 1.390
C4:C5: 1.397
C5:C6: 1.386
C6-C7: 1.507
C7-N8: 1.461
N8-C9: 1.452
N8-C10: 1.409
C10=C11: 1.340
C11-C12: 1.473
C12-C13: 1.505
C13-C14: 1.499
C6:C15: 1.399
C15:C16: 1.383
C16:C3: 1.397
C14-C12: 1.514

angle: value (degrees)
C1-O2-C3: 116.7
O2-C3-C4: 124.5
O2-C3-C16: 115.8
C4-C3-C16: 119.7
C3-C4-C5: 119.3
C4-C5-C6: 121.7
C5-C6-C7: 120.9
C5-C6-C15: 118.2
C7-C6-C15: 120.9
C6-C7-N8: 112.4
C7-N8-C9: 111.8
C7-N8-C10: 114.7
C9-N8-C10: 113.0
N8-C10-C11: 124.7